**Electron affinities of radicals (calculated, isolated molecules, 298.15 K, ±1.8 kJ/mol)**

radical	anion	electron affinity (kJ/mol)
CC(C)C1CC1[O]	CC(C)C1CC1[O-]	147.1
CC1CC1CC[O]	CC1CC1CC[O-]	178.4
CC1CC1B([O])O	CC1CC1B([O-])O	290.9